Electron affinities of radicals, calculated (gas phase, 298.15 K, ±2 kJ/mol)

radical,anion,electron affinity (kJ/mol)
CC(C)(C)C1[N]CCCO1,CC(C)(C)C1[N-]CCCO1,132